**Conformers (calculated, isolated molecules, atoms numbered as in the SMILES, hydrogens last, machine-learned potential, ±0.1 kcal/mol)**

CC(=O)O/C=C\c1ccc(F)cc1

conformer: shape | energy above the lowest (kcal/mol)
1: C1-C2-O4-C5 180°; C2-O4-C5-C6 -179°; C5-C6-C7-C8 177° | 0.00
2: C1-C2-O4-C5 178°; C2-O4-C5-C6 180°; C5-C6-C7-C8 -3° | 0.04
3: C1-C2-O4-C5 -7°; C2-O4-C5-C6 -79°; C5-C6-C7-C8 159° | 6.57
4: C1-C2-O4-C5 7°; C2-O4-C5-C6 82°; C5-C6-C7-C8 19° | 6.58

CC(=O)OC/C=C/Cc1ccccc1

1: C1-C2-O4-C5 -179°; C2-O4-C5-C6 -77°; O4-C5-C6-C7 -112°; C6-C7-C8-C9 120°; C7-C8-C9-C10 -52° | 0.00
2: C1-C2-O4-C5 179°; C2-O4-C5-C6 179°; O4-C5-C6-C7 -121°; C6-C7-C8-C9 -1°; C7-C8-C9-C10 -87° | 0.03
3: C1-C2-O4-C5 179°; C2-O4-C5-C6 175°; O4-C5-C6-C7 122°; C6-C7-C8-C9 -1°; C7-C8-C9-C10 90° | 0.09
4: C1-C2-O4-C5 180°; C2-O4-C5-C6 -177°; O4-C5-C6-C7 -125°; C6-C7-C8-C9 -123°; C7-C8-C9-C10 71° | 0.19
5: C1-C2-O4-C5 180°; C2-O4-C5-C6 -180°; O4-C5-C6-C7 0°; C6-C7-C8-C9 0°; C7-C8-C9-C10 89° | 0.28

CC(=O)OC/C=C\Cc1ccccc1

1: C1-C2-O4-C5 174°; C2-O4-C5-C6 -85°; O4-C5-C6-C7 120°; C6-C7-C8-C9 -134°; C7-C8-C9-C10 87° | 0.00
2: C1-C2-O4-C5 -175°; C2-O4-C5-C6 85°; O4-C5-C6-C7 -117°; C6-C7-C8-C9 -111°; C7-C8-C9-C10 62° | 0.98
3: C1-C2-O4-C5 -179°; C2-O4-C5-C6 175°; O4-C5-C6-C7 112°; C6-C7-C8-C9 -113°; C7-C8-C9-C10 54° | 1.51
4: C1-C2-O4-C5 -179°; C2-O4-C5-C6 176°; O4-C5-C6-C7 117°; C6-C7-C8-C9 -114°; C7-C8-C9-C10 54° | 1.51
5: C1-C2-O4-C5 176°; C2-O4-C5-C6 -162°; O4-C5-C6-C7 98°; C6-C7-C8-C9 -69°; C7-C8-C9-C10 121° | 1.76

F[C@@H]1C[C@@H](S[C@]23CCCCC[C@@H]2CNCC3)c2ocnc21

1: C3-C4-S5-C6 180°; C4-S5-C6-C7 -82°; S5 on C6 axial; C7 on C6 equatorial; C11 on C12 equatorial | 0.00
2: C3-C4-S5-C6 -154°; C4-S5-C6-C7 -58°; S5 on C6 axial; C7 on C6 equatorial; C11 on C12 equatorial | 0.00
3: C3-C4-S5-C6 -100°; C4-S5-C6-C7 -66°; S5 on C6 axial; C7 on C6 equatorial; C11 on C12 equatorial | 0.90
4: C3-C4-S5-C6 -80°; C4-S5-C6-C7 -45°; S5 on C6 axial; C7 on C6 equatorial; C11 on C12 equatorial | 1.48

F[C@@H]1C[C@@H](S[C@]23CCCCC[C@H]2CNCC3)c2ocnc21

1: C3-C4-S5-C6 -154°; C4-S5-C6-C7 -65° | 0.00
2: C3-C4-S5-C6 -159°; C4-S5-C6-C7 -69° | 0.80
3: C3-C4-S5-C6 -120°; C4-S5-C6-C7 -61° | 1.46
4: C3-C4-S5-C6 -139°; C4-S5-C6-C7 -55° | 2.52

F[C@@H]1C[C@H](S[C@@]23CCCCC[C@H]2CNCC3)c2ocnc21

1: C3-C4-S5-C6 152°; C4-S5-C6-C7 57°; S5 on C6 axial; C7 on C6 equatorial; C11 on C12 equatorial | 0.00
2: C3-C4-S5-C6 174°; C4-S5-C6-C7 84°; S5 on C6 axial; C7 on C6 equatorial; C11 on C12 equatorial | 0.45
3: C3-C4-S5-C6 162°; C4-S5-C6-C7 68°; S5 on C6 axial; C7 on C6 equatorial; C11 on C12 equatorial | 0.62
4: C3-C4-S5-C6 95°; C4-S5-C6-C7 54°; S5 on C6 axial; C7 on C6 equatorial; C11 on C12 equatorial | 0.95
5: C3-C4-S5-C6 -66°; C4-S5-C6-C7 65°; S5 on C6 axial; C7 on C6 equatorial; C11 on C12 equatorial | 1.28